**Conformers, computed (isolated molecules, atoms numbered as in the SMILES, hydrogens last, ±0.4 kJ/mol)**

C[C@H](N)C(=O)OCO:

| conformer | shape | energy above the lowest (kJ/mol) |
| --- | --- | --- |
| 1 | C1-C2-N3-H13 -64°; C1-C2-C4-O5 104°; C2-C4-O6-C7 178°; C4-O6-C7-O8 -67°; O6-C7-O8-H17 74°; hydrogen bond O8-H···O5 2.21 Å | 0.0 |
| 2 | C1-C2-N3-H13 -61°; C1-C2-C4-O5 27°; C2-C4-O6-C7 -176°; C4-O6-C7-O8 67°; O6-C7-O8-H17 -75°; hydrogen bond O8-H···O5 2.22 Å | 4.0 |
| 3 | C1-C2-N3-H13 42°; C1-C2-C4-O5 98°; C2-C4-O6-C7 175°; C4-O6-C7-O8 69°; O6-C7-O8-H17 -73°; hydrogen bond O8-H···O5 2.22 Å | 5.0 |
| 4 | C1-C2-N3-H13 -163°; C1-C2-C4-O5 139°; C2-C4-O6-C7 -176°; C4-O6-C7-O8 -68°; O6-C7-O8-H17 73°; hydrogen bond O8-H···O5 2.21 Å | 5.4 |
| 5 | C1-C2-N3-H13 58°; C1-C2-C4-O5 -90°; C2-C4-O6-C7 -179°; C4-O6-C7-O8 68°; O6-C7-O8-H17 -74°; hydrogen bond O8-H···O5 2.22 Å | 7.9 |

C[C@H](N)C(=O)OC[N+](=O)[O-]:

| conformer | shape | energy above the lowest (kJ/mol) |
| --- | --- | --- |
| 1 | C1-C2-N3-H15 -180°; C1-C2-C4-O5 104°; C2-C4-O6-C7 172°; C4-O6-C7-N8 -79°; O6-C7-N8-O9 4° | 0.0 |
| 2 | C1-C2-N3-H15 46°; C1-C2-C4-O5 96°; C2-C4-O6-C7 172°; C4-O6-C7-N8 -79°; O6-C7-N8-O9 4° | 4.2 |
| 3 | C1-C2-N3-H15 -63°; C1-C2-C4-O5 -120°; C2-C4-O6-C7 171°; C4-O6-C7-N8 -79°; O6-C7-N8-O9 4° | 4.6 |
| 4 | C1-C2-N3-H15 -165°; C1-C2-C4-O5 138°; C2-C4-O6-C7 -172°; C4-O6-C7-N8 79°; O6-C7-N8-O9 175° | 6.4 |
| 5 | C1-C2-N3-H15 57°; C1-C2-C4-O5 -15°; C2-C4-O6-C7 174°; C4-O6-C7-N8 -81°; O6-C7-N8-O9 -175° | 7.9 |